**Calculated reaction thermochemistry (isolated molecules, 298.15 K, from a machine-learned potential, ±4 kJ/mol)**

reaction: ΔH (kJ/mol), Gibbs energy of reaction (kJ/mol), log10 K
COC(=O)COc1cccc(NC(C)=O)c1 + water (O) → CC(=O)Nc1cccc(OCC(=O)O)c1 + methanol (CO): 22.9, 16.5, -2.9
COC(=O)COc1cccc(NC(C)=O)c1 + nitric acid (O[N+](=O)[O-]) → COC(=O)COc1cc(NC(C)=O)ccc1[N+](=O)[O-] + water (O): -105.5, -99.6, 17.5
O=Cc1coc(Cc2ccccc2)n1 + nitric acid (O[N+](=O)[O-]) → O=Cc1coc(Cc2ccccc2[N+](=O)[O-])n1 + water (O): -118.5, -109.7, 19.2
O=Cc1coc(Cc2ccccc2)n1 + chlorine (ClCl) → O=Cc1coc(Cc2ccc(Cl)cc2)n1 + hydrogen chloride (Cl): -122.2, -119.4, 20.9
C1CC2CCSC2CO1 + chlorine (ClCl) → ClC1CC2CCSC2CO1 + hydrogen chloride (Cl): -141.5, -138.6, 24.3
C1CC2CCSC2CO1 + chlorine (ClCl) → ClC12CCOCC1SCC2 + hydrogen chloride (Cl): -134.4, -130.7, 22.9